## Enthalpies of isomers (computed, isolated molecules, 298.15 K)

### C6H7FO (±0.016 eV)

isomer: relative enthalpy (eV)
C=C(/C=C/F)C(C)=O: 0.000
C=C(C)CC(F)=C=O: 0.904
O=C=C(F)CC1CC1: 1.308
CC(=O)CCC#CF: 1.368
FCCC#C[C@@H]1CO1: 1.957

### C12H7FN2 (±0.03 eV)

N#Cc1cccnc1-c1ccc(F)cc1: 0.000
Fc1ccccc1C#Cc1cccnn1: 2.497

### C15H17N (±0.011 eV)

C=C[C@@H](C)C[C@H](C=C)c1ccc(C#N)cc1: 0.000
C=C[C@@H](C)C[C@@H](C=C)c1ccc(C#N)cc1: 0.023

### C9H15O2P (±0.01 eV)

C=CC[C@@H]1COC(=O)[C@H]1P(C)C: 0.000
C=CC[C@@H]1COC(=O)[C@@H]1P(C)C: 0.050

### C10H9NO (±0.02 eV)

Cc1ccc(-c2cnco2)cc1: 0.000
Nc1ccc(-c2ccccc2)o1: 0.158
c1ccc(Cc2cnco2)cc1: 0.184
Cc1cc(-c2ccccc2)no1: 0.895

### C5H5ClN2S (±0.018 eV)

Sc1nccc(CCl)n1: 0.000
Sc1ccnc(CCl)n1: 0.012
CSc1nccc(Cl)n1: 0.045
CSc1ccnc(Cl)n1: 0.046
CSc1ncc(Cl)cn1: 0.207
CSc1cnc(Cl)nc1: 0.319
CSc1cnc(Cl)cn1: 0.335
CSc1ccc(Cl)nn1: 1.111

### C16H29N3S (±0.013 eV)

C=C[C@@H]1CCS[C@@H](NC[C@H]2CNC[C@H]3NCC[C@@H]3C2)C1: 0.000
C=C[C@@H]1CCS[C@@H](NC[C@@H]2CNC[C@H]3NCC[C@@H]3C2)C1: 0.029
C=C[C@@H]1CCS[C@@H](NC[C@H]2CNC[C@H]3NCC[C@H]3C2)C1: 0.043
C=C[C@@H]1CCS[C@@H](NC[C@H]2CNC[C@@H]3NCC[C@H]3C2)C1: 0.114

### C6H9N3O3 (±0.01 eV)

CO/C(C[N+](=O)[O-])=N/CCC#N: 0.000
CO/C(C[N+](=O)[O-])=N\CCC#N: 0.147